Calculated bonds broken and formed (gas phase, 298.15 K, bond dissociation enthalpies in kJ/mol, machine-learned potential, ±2 kJ/mol)

CC(=O)C(C)(C)CC(C)(C)C + BrBr -> CC(C)(C)CBr + CC(=O)C(C)(C)Br
Broken: C-C in CC(=O)C(C)(C)CC(C)(C)C 306, Br-Br in BrBr 192
Formed: C-Br in CC(C)(C)CBr 303, C-Br in CC(=O)C(C)(C)Br 251
ΔH = 498 - 554 = -56 kJ/mol

CC(=O)N1CCC(F)CC1=O + Cl -> CCl + O=CN1CCC(F)CC1=O
Broken: C-C in CC(=O)N1CCC(F)CC1=O 371, Cl-H in Cl 431
Formed: C-Cl in CCl 350, C-H in O=CN1CCC(F)CC1=O 407
ΔH = 802 - 757 = 45 kJ/mol